Molecules relaxed and distorted, calculated positions (Å). Atoms in the order of the SMILES, hydrogens last

# CSC(=O)CC(=O)S(C)(=O)=O

5.909 eV higher:
atom  x (Å)   y (Å)   z (Å)
C1    1.695   -1.157  -2.951
S2    1.812   -1.636  -1.198
C3    0.255   -1.156  -0.708
O4    -0.600  -0.739  -1.542
C5    0.050   -1.459  0.788
C6    -0.835  -0.231  1.266
O7    -2.093  -0.426  1.556
S8    -0.052  1.424   1.500
C9    -1.624  2.439   1.288
O10   0.446   1.412   2.802
O11   0.780   1.691   0.526
H12   1.398   -0.392  -3.264
H13   2.455   -1.773  -3.506
H14   0.774   -2.020  -3.476
H15   -0.314  -2.256  0.989
H16   0.984   -1.282  1.297
H17   -1.038  3.494   1.710
H18   -2.166  2.126   2.219
H19   -1.861  2.209   0.310

Relaxed:
atom  x (Å)   y (Å)   z (Å)
C1    1.611   -1.406  -3.016
S2    1.852   -1.692  -1.258
C3    0.271   -1.183  -0.695
O4    -0.609  -0.781  -1.414
C5    0.087   -1.334  0.813
C6    -0.885  -0.288  1.288
O7    -2.053  -0.442  1.501
S8    -0.118  1.360   1.536
C9    -1.500  2.444   1.433
O10   0.395   1.361   2.875
O11   0.762   1.588   0.427
H12   1.416   -0.352  -3.189
H13   2.534   -1.704  -3.507
H14   0.780   -2.002  -3.380
H15   -0.341  -2.314  1.014
H16   1.042   -1.234  1.328
H17   -1.096  3.441   1.601
H18   -2.216  2.178   2.203
H19   -1.932  2.362   0.440

# NC[C@H](O)/C=C/C(=O)CCl

Relaxed:
atom  x (Å)   y (Å)   z (Å)
N1    -1.916  -0.486  -1.600
C2    -0.921  -1.544  -1.750
C3    -0.183  -1.692  -0.415
O4    -1.117  -1.860  0.624
C5    0.726   -0.520  -0.197
C6    0.613   0.347   0.811
C7    1.556   1.481   0.938
O8    2.476   1.678   0.173
C9    1.354   2.411   2.119
Cl10  -0.301  3.076   2.115
H11   -1.484  0.428   -1.631
H12   -2.604  -0.525  -2.337
H13   -1.446  -2.476  -1.949
H14   -0.201  -1.376  -2.555
H15   0.428   -2.596  -0.456
H16   -1.871  -1.311  0.368
H17   1.517   -0.367  -0.925
H18   -0.159  0.225   1.558
H19   1.481   1.871   3.054
H20   2.053   3.236   2.054

0.361 eV higher:
atom  x (Å)   y (Å)   z (Å)
N1    -1.916  -0.486  -1.600
C2    -0.921  -1.544  -1.750
C3    -0.183  -1.692  -0.415
O4    -1.117  -1.860  0.624
C5    0.726   -0.520  -0.197
C6    0.613   0.347   0.811
C7    1.556   1.481   0.938
O8    2.476   1.678   0.173
C9    1.354   2.411   2.119
Cl10  -0.301  3.076   2.115
H11   -1.484  0.428   -1.631
H12   -2.604  -0.525  -2.337
H13   -1.446  -2.476  -1.949
H14   -0.201  -1.376  -2.555
H15   0.354   -2.488  -0.452
H16   -1.871  -1.311  0.368
H17   1.517   -0.367  -0.925
H18   -0.159  0.225   1.558
H19   1.481   1.871   3.054
H20   2.053   3.236   2.054

# C[Si](C)(C)CSC(=O)CC1CCC1

Relaxed:
atom  x (Å)   y (Å)   z (Å)
C1    -1.404  0.133   -1.276
Si2   -0.322  1.147   -2.405
C3    -1.327  2.475   -3.251
C4    0.497   0.045   -3.668
C5    1.027   2.003   -1.403
S6    1.987   0.851   -0.396
C7    1.053   0.914   1.109
O8    0.109   1.652   1.275
C9    1.513   -0.087  2.138
C10   0.619   -1.317  2.097
C11   -0.867  -1.177  2.496
C12   -0.763  -2.564  3.166
C13   0.769   -2.372  3.215
H14   -2.201  -0.346  -1.847
H15   -0.827  -0.652  -0.785
H16   -1.857  0.751   -0.501
H17   -2.117  2.037   -3.864
H18   -1.799  3.130   -2.517
H19   -0.706  3.092   -3.901
H20   -0.246  -0.504  -4.248
H21   1.148   -0.685  -3.185
H22   1.102   0.624   -4.367
H23   1.741   2.510   -2.053
H24   0.607   2.738   -0.715
H25   1.438   0.388   3.117
H26   2.552   -0.367  1.957
H27   0.699   -1.800  1.120
H28   -1.597  -1.035  1.703
H29   -0.990  -0.385  3.234
H30   -1.285  -2.715  4.108
H31   -1.038  -3.359  2.474
H32   1.408   -3.232  3.023
H33   1.075   -1.898  4.148

0.150 eV higher:
atom  x (Å)   y (Å)   z (Å)
C1    -1.404  0.133   -1.276
Si2   -0.322  1.147   -2.405
C3    -1.327  2.475   -3.251
C4    0.497   0.045   -3.668
C5    1.027   2.003   -1.403
S6    1.987   0.851   -0.396
C7    1.053   0.914   1.109
O8    0.109   1.652   1.275
C9    1.513   -0.087  2.138
C10   0.619   -1.317  2.097
C11   -0.867  -1.177  2.496
C12   -0.763  -2.564  3.166
C13   0.769   -2.372  3.215
H14   -2.201  -0.346  -1.847
H15   -0.827  -0.652  -0.785
H16   -1.857  0.751   -0.501
H17   -2.117  2.037   -3.864
H18   -1.799  3.130   -2.517
H19   -0.755  3.043   -3.849
H20   -0.246  -0.504  -4.248
H21   1.148   -0.685  -3.185
H22   1.102   0.624   -4.367
H23   1.741   2.510   -2.053
H24   0.607   2.738   -0.715
H25   1.438   0.388   3.117
H26   2.552   -0.367  1.957
H27   0.699   -1.800  1.120
H28   -1.597  -1.035  1.703
H29   -0.990  -0.385  3.234
H30   -1.285  -2.715  4.108
H31   -1.038  -3.359  2.474
H32   1.408   -3.232  3.023
H33   1.075   -1.898  4.148

# COc1ccc(/C=C/CO)cc1

Relaxed:
atom  x (Å)   y (Å)   z (Å)
C1    0.261   4.494   0.984
O2    0.093   3.720   -0.187
C3    0.116   2.370   -0.039
C4    -0.062  1.629   -1.212
C5    -0.057  0.250   -1.172
C6    0.125   -0.440  0.038
C7    0.126   -1.901  0.132
C8    -0.080  -2.775  -0.861
C9    -0.075  -4.253  -0.655
O10   -1.322  -4.844  -1.009
C11   0.305   0.317   1.191
C12   0.303   1.711   1.169
H13   1.231   4.305   1.447
H14   0.206   5.530   0.669
H15   -0.531  4.291   1.707
H16   -0.203  2.161   -2.142
H17   -0.194  -0.299  -2.092
H18   0.317   -2.299  1.124
H19   -0.291  -2.437  -1.869
H20   0.187   -4.484  0.381
H21   0.658   -4.733  -1.303
H22   -2.007  -4.375  -0.529
H23   0.451   -0.191  2.136
H24   0.446   2.256   2.090

0.486 eV higher:
atom  x (Å)   y (Å)   z (Å)
C1    0.232   4.491   0.996
O2    0.085   3.723   -0.199
C3    0.096   2.381   -0.056
C4    -0.072  1.603   -1.219
C5    -0.048  0.262   -1.171
C6    0.110   -0.464  0.046
C7    0.161   -1.927  0.110
C8    -0.058  -2.793  -0.863
C9    -0.024  -4.259  -0.630
O10   -1.355  -4.852  -1.027
C11   0.313   0.296   1.178
C12   0.335   1.692   1.198
H13   1.215   4.300   1.416
H14   0.168   5.529   0.680
H15   -0.562  4.272   1.722
H16   -0.195  2.139   -2.149
H17   -0.219  -0.312  -2.111
H18   0.292   -2.299  1.107
H19   -0.304  -2.414  -1.910
H20   0.207   -4.478  0.350
H21   0.637   -4.740  -1.307
H22   -1.968  -4.374  -0.484
H23   0.422   -0.178  2.101
H24   0.443   2.252   2.105